Calculated enthalpies of isomers (gas phase, 298.15 K):

C13H15ClO2 (±0.3 kcal/mol):

isomer	enthalpy above the lowest of these (kcal/mol)
C=CO[C@H](/C=C\CCl)c1ccc(OC)cc1	1.5
C=CO[C@H](/C=C/CCl)c1ccc(OC)cc1	0.0

C5H10ClNO2 (±0.4 kcal/mol):

isomer	enthalpy above the lowest of these (kcal/mol)
CC(=O)OC[C@H](N)CCl	8.3
CC(=O)OCC[C@H](N)Cl	3.3
CO[C@H](Cl)CCC(N)=O	8.2
COC/C(=N\CCl)OC	47.4
NC[C@H](Cl)CCC(=O)O	0.0
COC(=O)C[C@H](N)CCl	9.8
O=[N+]([O-])CCCCCCl	73.6
NCC[C@H](Cl)CC(=O)O	1.6

C19H23N3O (±0.3 kcal/mol):

isomer	enthalpy above the lowest of these (kcal/mol)
O=C(N[C@]12CCCCC[C@@H]1CCN2)c1cncc2ccccc12	1.5
O=C(N[C@]12CCCCC[C@H]1CCN2)c1cncc2ccccc12	0.0

C11H20SSi (±0.6 kcal/mol):

isomer	enthalpy above the lowest of these (kcal/mol)
C=CC[C@H](C=C)S/C=C/[Si](C)(C)C	48.9
CC(C)(C)c1ccc([Si](C)(C)C)s1	0.0

C16H20N4O2S (±0.3 kcal/mol):

isomer	enthalpy above the lowest of these (kcal/mol)
c1nc(CC[C@H](O[C@@H]2CCSC2)c2ccon2)c2c(n1)NCC2	3.3
c1nc(CC[C@H](O[C@H]2CCSC2)c2ccon2)c2c(n1)NCC2	0.0

C11H21ClN2 (±0.2 kcal/mol):

isomer	enthalpy above the lowest of these (kcal/mol)
C[C@]12CCCC[C@]1(Cl)[C@@H](CN)[C@@H]2CN	10.2
C[C@]12CCCC[C@@]1(Cl)[C@@H](CN)[C@H]2CN	0.4
C[C@]12CCCC[C@]1(Cl)[C@@H](CN)[C@H]2CN	13.0
C[C@]12CCCC[C@@]1(Cl)[C@H](CN)[C@@H]2CN	0.0

C15H21FN4O (±0.3 kcal/mol):

isomer	enthalpy above the lowest of these (kcal/mol)
CC[C@H]1CN[C@@H]2[C@H]1CCC[C@@H]2C(=O)Nc1cnncc1F	2.9
CC[C@H]1CN[C@H]2[C@@H]1CCC[C@@H]2C(=O)Nc1cnncc1F	0.0
CC[C@H]1CN[C@H]2[C@@H]1CCC[C@H]2C(=O)Nc1cnncc1F	0.3
CC[C@H]1CN[C@H]2[C@H]1CCC[C@H]2C(=O)Nc1cnncc1F	0.6

C10H19N (±0.2 kcal/mol):

isomer	enthalpy above the lowest of these (kcal/mol)
C[C@H]1C[C@@H]2CCC[C@H]2CCN1	0.1
C[C@H]1C[C@H]2CCC[C@H]2CCN1	0.0
C[C@H]1C[C@@H]2CCC[C@@H]2CCN1	1.6
C[C@H]1C[C@H]2CCC[C@@H]2CCN1	0.0